Computed enthalpies of isomers (isolated molecules, 298.15 K, from a machine-learned potential, ±0.6 kcal/mol)

C8H13N5O2:

isomer,relative enthalpy (kcal/mol)
CC(=O)c1[nH]c(CN)nc1NCC(N)=O,0.0
O=C(Nc1cnon1)N[C@@H]1CCCCN1,57.1
CN(C)C1(OC(=O)c2nn[nH]n2)CCC1,74.4
CCO/C=C\NCn1nnc(CC=O)n1,81.5
ON[C@@H]1CCC[C@@H]1/N=C/c1[nH]nnc1O,88.2
C[C@@H](O)CC[C@](C)(NC#N)c1nnon1,89.4

C4H9N3O3:

isomer,relative enthalpy (kcal/mol)
COC(=O)NC(=O)NCN,0.0
NC(=O)COC(=O)C(N)N,13.4
CN(C[N+](=O)[O-])C(=O)CN,89.2
NN1CCO[C@@H]([N+](=O)[O-])C1,124.0